## Computed conformers (gas phase, atoms numbered as in the SMILES, hydrogens last, ±0.4 kJ/mol)

### COc1ccc(S)cc1OC(C)=O

conformer  shape                                                                           relative energy (kJ/mol)
1          C1-O2-C3-C4 -5°; C5-C6-S7-H19 114°; C8-C9-O10-C11 112°; C9-O10-C11-C12 173°     0.0
2          C1-O2-C3-C4 5°; C5-C6-S7-H19 -84°; C8-C9-O10-C11 -111°; C9-O10-C11-C12 -175°    0.4
3          C1-O2-C3-C4 -6°; C5-C6-S7-H19 -33°; C8-C9-O10-C11 113°; C9-O10-C11-C12 174°     1.3
4          C1-O2-C3-C4 45°; C5-C6-S7-H19 -175°; C8-C9-O10-C11 -119°; C9-O10-C11-C12 -173°  4.5
5          C1-O2-C3-C4 100°; C5-C6-S7-H19 139°; C8-C9-O10-C11 105°; C9-O10-C11-C12 173°    12.1

### COc1ccc(SC)cc1SC

conformer  shape                                                    relative energy (kJ/mol)
1          C1-O2-C3-C4 2°; C5-C6-S7-C8 -108°; C9-C10-S11-C12 120°   0.0
2          C1-O2-C3-C4 1°; C5-C6-S7-C8 99°; C9-C10-S11-C12 120°     0.6
3          C1-O2-C3-C4 3°; C5-C6-S7-C8 133°; C9-C10-S11-C12 120°    1.1
4          C1-O2-C3-C4 95°; C5-C6-S7-C8 -134°; C9-C10-S11-C12 118°  8.0